Tautomers, computed (gas phase, 298.15 K, ±0.04 eV)

tautomer A: tautomer B | ΔH (A to B) (eV) | ΔG (A to B) (eV) | B at equilibrium (%)
C=COC(Cl)(OCOC)S(=O)(=O)c1n[nH]c(F)n1: C=COC(Cl)(OCOC)S(=O)(=O)c1nnc(F)[nH]1 | 0.132 | 0.129 | <1
C=COC(Cl)(OCOC)S(=O)(=O)c1n[nH]c(F)n1: C=COC(Cl)(OCOC)S(=O)(=O)c1nc(F)n[nH]1 | -0.202 | -0.218 | >99
C=COCc1cc(OC2CC2)ncc1C(=O)Nc1nnc(Cl)[nH]1: C=COCc1cc(OC2CC2)ncc1C(O)=Nc1nnc(Cl)[nH]1 | 0.217 | 0.235 | <1
C=COCc1cc(OC2CC2)ncc1C(=O)Nc1nnc(Cl)[nH]1: C=COCc1cc(OC2CC2)ncc1C(=O)Nc1n[nH]c(Cl)n1 | 0.063 | 0.051 | 12
C=COCc1cc(OC2CC2)ncc1C(=O)Nc1nnc(Cl)[nH]1: C=COCc1cc(OC2CC2)ncc1C(O)=Nc1nc(Cl)n[nH]1 | 0.034 | 0.002 | 48
C=COCc1cc(OC2CC2)ncc1C(=O)Nc1nnc(Cl)[nH]1: C=COCc1cc(OC2CC2)ncc1C(=O)N=c1[nH]nc(Cl)[nH]1 | 0.158 | 0.172 | <1